Geometry, computed (isolated molecules, Å, at the energy minimum):

28
C8H14FN3O2
H 0.19 -2.41 1.96
H 0.55 1.66 -1.92
N 1.83 -0.43 -0.51
C 0.25 1.38 0.35
C 0.53 -0.30 1.69
H 0.03 -2.01 -0.65
C -0.14 1.10 1.80
C -1.46 -0.74 -1.46
C -0.53 -1.12 -0.33
H -1.89 -2.20 0.76
H 0.26 1.78 2.55
H 1.22 1.90 0.31
N 1.81 0.23 -1.82
H -2.25 -1.49 -1.53
O -1.70 2.65 -0.20
H -1.91 0.24 -1.34
F -0.77 -0.76 -2.67
N -1.33 -1.37 0.86
H 2.55 0.07 0.01
H -0.90 -1.39 2.93
H -1.22 1.02 1.91
C -0.68 2.14 -0.56
C -0.38 -1.47 1.97
H 1.34 -0.42 -2.44
H 2.78 0.25 -2.14
H 1.51 -0.37 2.16
C 0.57 -0.13 0.14
O -0.26 2.21 -1.83
SMILES: NN[C@]12[C@H](CN[C@H]1CF)C[C@@H]2C(=O)O

28
C8H14FN3O2
H 2.41 1.47 1.73
H -0.47 -2.03 3.78
C -0.71 -1.01 0.78
H -0.14 -2.84 -0.31
C 0.22 0.01 -0.00
H -1.69 -2.15 -0.86
H -1.92 1.62 -1.81
N -1.49 0.84 -1.34
C -0.53 1.30 -0.33
H 1.72 0.17 2.44
C -0.12 -1.63 1.99
H 1.02 -1.22 -1.72
N 1.57 0.23 0.43
O 0.98 -2.13 2.05
H -0.09 0.51 -2.93
C -0.70 -1.92 -0.48
H 1.03 2.77 -0.04
N 1.59 0.87 1.71
H -1.07 1.69 0.54
C -0.75 -0.04 -2.24
F -0.37 3.43 -1.33
H -1.43 -0.64 -2.84
C 0.40 2.38 -0.84
H 1.04 2.03 -1.65
H -1.68 -0.58 1.00
O -0.94 -1.59 3.06
C 0.09 -0.87 -1.28
H 2.04 -0.67 0.49
SMILES: NN[C@]12[C@H](CN[C@@H]1CF)C[C@H]2C(=O)O

28
C8H14FN3O2
H 1.86 -2.09 -1.07
H -1.24 -0.31 -1.90
H -0.86 2.18 0.55
H 0.83 1.74 -1.76
C -0.15 0.36 -0.35
F -1.33 -2.47 -0.74
H -2.08 0.31 1.43
H 1.05 -0.90 0.93
H -3.27 0.60 -0.73
N 1.28 -1.26 -1.17
H 1.50 2.85 0.37
O -1.64 0.33 2.32
H 2.96 -0.01 -0.71
H 2.40 0.04 -2.39
H -1.07 -1.97 1.19
C -0.43 0.90 2.19
C 1.09 1.06 -0.95
C -0.46 -2.18 0.31
N -1.35 0.38 -1.16
H 2.02 1.30 1.05
C 2.07 -0.04 -1.36
C 1.29 1.79 0.41
N -2.50 0.06 -0.36
O 0.34 0.97 3.11
C 0.45 -1.02 0.01
H 0.12 -3.08 0.49
H -2.73 -0.93 -0.47
C -0.15 1.40 0.80
SMILES: NN[C@]12[C@H](CN[C@@H]1CF)C[C@@H]2C(=O)O

35
C14H19NO
H 3.01 -0.24 -1.09
H 1.02 2.00 1.50
H -2.31 0.92 0.79
H 4.33 -0.75 1.51
C 2.13 -1.11 1.76
C 0.31 1.21 1.74
H -0.66 1.68 1.91
C -2.76 1.23 -1.76
C -1.88 -0.85 -3.38
N 2.12 -0.03 2.74
H -1.36 -1.84 -1.55
H 1.80 -2.07 2.18
C 3.45 -1.09 0.97
H -1.54 -1.66 -4.01
H 2.95 0.92 0.26
H -2.91 -0.74 0.68
C 0.78 0.49 2.99
C 0.21 0.24 0.57
C 1.42 -0.65 0.46
C -2.42 0.30 -3.96
C -2.86 1.34 -3.14
H -3.27 2.23 -3.59
C -2.14 -0.06 0.32
H -3.09 2.04 -1.13
C 2.79 -0.12 -0.03
C -1.79 -0.96 -2.00
H 1.15 -1.53 -0.12
C -2.23 0.08 -1.18
H 0.83 1.18 3.83
H 0.06 -0.30 3.25
O -0.92 -0.63 0.75
H 2.55 -0.34 3.59
H 3.65 -2.06 0.51
H -2.50 0.38 -5.03
H 0.09 0.79 -0.37
SMILES: c1ccc(CO[C@H]2CCN[C@@H]3CC[C@@H]32)cc1

24
C9H13NS
H -1.02 1.30 -1.76
H -2.48 2.22 1.39
H -0.29 3.04 0.63
H 2.24 1.96 -0.11
C 2.61 -0.03 0.61
H 2.72 -2.09 1.21
C -0.29 1.74 -1.08
H 0.34 2.42 -1.67
S 0.30 -3.29 0.48
C -1.32 -3.28 -0.29
C 1.85 0.96 -0.00
H 3.60 0.20 0.97
C -1.03 2.54 -0.02
C 0.08 -0.63 -0.35
C 0.84 -1.63 0.26
C 0.57 0.67 -0.48
H -1.26 -3.01 -1.34
H -1.62 3.32 -0.50
H -2.00 -2.62 0.24
H -0.91 -0.85 -0.72
C 2.12 -1.32 0.74
N -1.94 1.68 0.72
H -1.42 1.00 1.25
H -1.68 -4.31 -0.20
SMILES: CSc1cccc(CCN)c1

19
C4H10N2O2S
H -0.49 -0.37 1.69
H 1.53 -1.72 1.08
C 1.08 -1.11 0.30
C 0.16 -0.07 0.86
S 0.19 -2.29 -0.70
H 0.55 -1.00 -2.63
N -0.17 3.27 1.38
O -0.98 -2.68 0.04
C -0.80 2.05 0.96
O 1.13 -3.28 -1.14
H -0.95 -0.52 -1.77
H 0.31 3.70 0.59
H 0.54 3.08 2.08
H -1.31 1.61 1.82
H -1.55 2.29 0.21
H 1.85 -0.66 -0.32
N 0.13 1.10 0.36
H -0.90 -2.04 -2.71
C -0.33 -1.35 -2.10
SMILES: CS(=O)(=O)C/C=N/CN